# Vibrations, computed (gas phase, harmonic)

## COC(=O)CC[C@@H](Br)C(F)(F)F, C6H8BrF3O2

Vibrational wavenumbers, cm⁻¹: 23, 35, 62, 84, 139, 157, 160, 195, 201, 241, 297, 318, 354, 419, 498, 527, 568, 584, 657, 685, 706, 855, 871, 918, 985, 1029, 1052, 1132, 1153, 1185, 1186, 1212, 1217, 1243, 1254, 1300, 1325, 1362, 1414, 1422, 1466, 1481, 1484, 1498, 1508, 1789, 3063, 3068, 3069, 3110, 3118, 3150, 3152, 3184
Zero-point energy: 377.8 kJ/mol
Entropy at 298.15 K (vibrations below 60 cm^-1 counted as 60): 481.4 J/(mol K)
Rotational constants (GHz): 1.009, 0.390, 0.323

## COC(=O)CC[C@@H](Br)C1CCC1, C9H15BrO2

Vibrational wavenumbers, cm⁻¹: 26, 33, 61, 85, 120, 141, 153, 161, 190, 231, 290, 308, 324, 369, 422, 515, 583, 613, 666, 683, 767, 846, 872, 875, 923, 936, 946, 962, 982, 1025, 1038, 1050, 1088, 1133, 1164, 1186, 1187, 1191, 1216, 1222, 1231, 1254, 1258, 1264, 1282, 1284, 1296, 1327, 1382, 1407, 1421, 1466, 1472, 1481, 1482, 1490, 1497, 1508, 1515, 1786, 3051, 3061, 3063, 3066, 3068, 3072, 3078, 3096, 3106, 3115, 3118, 3126, 3139, 3148, 3181
Zero-point energy: 605.2 kJ/mol
Entropy at 298.15 K (vibrations below 60 cm^-1 counted as 60): 491.5 J/(mol K)
Rotational constants (GHz): 0.837, 0.423, 0.320

## COC(=O)CC[C@@H](Br)C=O, C6H9BrO3

Vibrational wavenumbers, cm⁻¹: 25, 39, 74, 116, 140, 159, 194, 210, 230, 299, 332, 364, 488, 542, 597, 668, 706, 843, 867, 918, 993, 1026, 1037, 1068, 1145, 1169, 1186, 1217, 1231, 1244, 1282, 1330, 1406, 1411, 1421, 1466, 1472, 1482, 1498, 1509, 1776, 1787, 2969, 3061, 3064, 3067, 3105, 3110, 3123, 3149, 3182
Zero-point energy: 387.6 kJ/mol
Entropy at 298.15 K (vibrations below 60 cm^-1 counted as 60): 453.0 J/(mol K)
Rotational constants (GHz): 1.435, 0.491, 0.406